Conformers, computed (gas phase, atoms numbered as in the SMILES, hydrogens last, from a machine-learned potential, ±0.004 eV)

N#C/C=N/OC(=O)CC(N)=O:

conformer  shape                                                                                                                         ΔE (eV)
1          C3-N4-O5-C6 176°; N4-O5-C6-O7 -4°; O5-C6-C8-C9 143°; C6-C8-C9-N10 33°; C8-C9-N10-H15 -11°; hydrogen bond N10-H···O7 2.04 Å    0.000
2          C3-N4-O5-C6 180°; N4-O5-C6-O7 -179°; O5-C6-C8-C9 177°; C6-C8-C9-N10 6°; C8-C9-N10-H15 -179°; hydrogen bond N10-H···O7 1.97 Å  0.035
3          C3-N4-O5-C6 -173°; N4-O5-C6-O7 -178°; O5-C6-C8-C9 66°; C6-C8-C9-N10 -164°; C8-C9-N10-H15 13°                                  0.062

N#C/C=N/OC(=O)CC1CC1:

conformer  shape                                                                     ΔE (eV)
1          C3-N4-O5-C6 179°; N4-O5-C6-O7 180°; O5-C6-C8-C9 178°; C6-C8-C9-C10 -157°  0.000
2          C3-N4-O5-C6 180°; N4-O5-C6-O7 -2°; O5-C6-C8-C9 173°; C6-C8-C9-C10 -87°    0.003
3          C3-N4-O5-C6 -176°; N4-O5-C6-O7 4°; O5-C6-C8-C9 -161°; C6-C8-C9-C10 156°   0.005
4          C3-N4-O5-C6 180°; N4-O5-C6-O7 -179°; O5-C6-C8-C9 76°; C6-C8-C9-C10 142°   0.010

N#C/C=N\OC(=O)CC1CC1:

conformer  shape                                                                       ΔE (eV)
1          C3-N4-O5-C6 175°; N4-O5-C6-O7 0°; O5-C6-C8-C9 83°; C6-C8-C9-C10 -153°       0.000
2          C3-N4-O5-C6 180°; N4-O5-C6-O7 1°; O5-C6-C8-C9 -173°; C6-C8-C9-C10 156°      0.004
3          C3-N4-O5-C6 -179°; N4-O5-C6-O7 -180°; O5-C6-C8-C9 -178°; C6-C8-C9-C10 157°  0.057

N#C/C=N/OC(=O)CCN:

conformer  shape                                                                                         ΔE (eV)
1          C3-N4-O5-C6 180°; N4-O5-C6-O7 -179°; O5-C6-C8-C9 178°; C6-C8-C9-N10 -67°; C8-C9-N10-H16 76°   0.000
2          C3-N4-O5-C6 178°; N4-O5-C6-O7 -3°; O5-C6-C8-C9 173°; C6-C8-C9-N10 -65°; C8-C9-N10-H16 75°     0.001
3          C3-N4-O5-C6 180°; N4-O5-C6-O7 -179°; O5-C6-C8-C9 178°; C6-C8-C9-N10 -66°; C8-C9-N10-H16 -59°  0.035
4          C3-N4-O5-C6 179°; N4-O5-C6-O7 0°; O5-C6-C8-C9 -172°; C6-C8-C9-N10 64°; C8-C9-N10-H16 57°      0.037

N#C/C=N\OC(=O)CCN:

conformer  shape                                                                                         ΔE (eV)
1          C3-N4-O5-C6 179°; N4-O5-C6-O7 -1°; O5-C6-C8-C9 177°; C6-C8-C9-N10 -66°; C8-C9-N10-H16 -168°   0.000
2          C3-N4-O5-C6 179°; N4-O5-C6-O7 -1°; O5-C6-C8-C9 174°; C6-C8-C9-N10 -64°; C8-C9-N10-H16 62°     0.030
3          C3-N4-O5-C6 -171°; N4-O5-C6-O7 1°; O5-C6-C8-C9 -51°; C6-C8-C9-N10 -54°; C8-C9-N10-H16 -70°    0.053
4          C3-N4-O5-C6 177°; N4-O5-C6-O7 -1°; O5-C6-C8-C9 -177°; C6-C8-C9-N10 -177°; C8-C9-N10-H16 173°  0.069

N#C/C=N/OC(=O)CCO:

conformer  shape                                                                                                                        ΔE (eV)
1          C3-N4-O5-C6 -180°; N4-O5-C6-O7 1°; O5-C6-C8-C9 -175°; C6-C8-C9-O10 -64°; C8-C9-O10-H16 69°; hydrogen bond O10-H···O7 2.24 Å  0.000
2          C3-N4-O5-C6 -175°; N4-O5-C6-O7 3°; O5-C6-C8-C9 -140°; C6-C8-C9-O10 69°; C8-C9-O10-H16 -162°                                  0.082
3          C3-N4-O5-C6 -180°; N4-O5-C6-O7 0°; O5-C6-C8-C9 -179°; C6-C8-C9-O10 180°; C8-C9-O10-H16 180°                                  0.093
4          C3-N4-O5-C6 179°; N4-O5-C6-O7 179°; O5-C6-C8-C9 -180°; C6-C8-C9-O10 176°; C8-C9-O10-H16 72°                                  0.120